# Calculated reaction enthalpies from bond strengths (isolated molecules, 298.15 K, bond dissociation enthalpies in kcal/mol, from a machine-learned potential, ±0.5 kcal/mol)

O=C(O)CC=CF + OO (hydrogen peroxide) -> OCC=CF + O=C(O)O
Broken: C-C in O=C(O)CC=CF 77.7, O-O in OO (hydrogen peroxide) 50.1
Formed: C-O in OCC=CF 78.8, C-O in O=C(O)O 111.2
ΔH = 127.8 - 190.0 = -62.2 kcal/mol

O=CC=CB(O)O + C (methane) -> CB(O)O + C=CC=O (acrolein)
Broken: B-C in O=CC=CB(O)O 117.4, C-H in C (methane) 104.7
Formed: B-C in CB(O)O 105.3, C-H in C=CC=O (acrolein) 111.9
ΔH = 222.1 - 217.2 = 4.9 kcal/mol